Bonds broken and formed, computed (isolated molecules, 298.15 K, bond dissociation enthalpies in kcal/mol, ±0.6 kcal/mol):

c1cc(C2CC2)ccc1C1CC1 + Cl -> Clc1ccc(C2CC2)cc1 + C1CC1: ΔH 9.6 kcal/mol
  broken: C-C in c1cc(C2CC2)ccc1C1CC1 112.7, Cl-H in Cl 103.0
  formed: C-Cl in Clc1ccc(C2CC2)cc1 97.4, C-H in C1CC1 108.7